Enthalpies of isomers (calculated, isolated molecules, 298.15 K)

C7H11F2NO3 (±1 kJ/mol)

| isomer | relative enthalpy (kJ/mol) |
| --- | --- |
| COC(=O)C/C(=N\CC(F)F)OC | 0 |
| COC(=O)C/C(=N/CC(F)F)OC | 17 |

C15H15NO2 (±1.2 kJ/mol)

| isomer | relative enthalpy (kJ/mol) |
| --- | --- |
| Nc1ccc(/C=C(\O)COc2ccccc2)cc1 | 0 |
| Nc1ccc(/C=C(/O)COc2ccccc2)cc1 | 5 |

C10H17NO2 (±1 kJ/mol)

| isomer | relative enthalpy (kJ/mol) |
| --- | --- |
| C[C@H]1CC[C@H]2CCN[C@H]2[C@@H]1C(=O)O | 0 |
| C[C@H]1CC[C@H]2CCN[C@@H]2[C@@H]1C(=O)O | 2 |
| C[C@H]1CC[C@H]2CCN[C@@H]2[C@H]1C(=O)O | 8 |
| C[C@H]1CC[C@H]2CCN[C@H]2[C@H]1C(=O)O | 10 |

C5H6FNO3 (±0.8 kJ/mol)

| isomer | relative enthalpy (kJ/mol) |
| --- | --- |
| O=C(O)C[C@H]1NC(=O)[C@H]1F | 0 |
| O=C(O)C[C@H]1NC(=O)[C@@H]1F | 2 |

C9H10N4O5 (±1.2 kJ/mol)

| isomer | relative enthalpy (kJ/mol) |
| --- | --- |
| O=C(N[C@H]1CCC[C@@]2(C(=O)O)O[C@@H]12)c1nnon1 | 0 |
| O=C(N[C@H]1CCC[C@]2(C(=O)O)O[C@H]12)c1nnon1 | 3 |
| O=C(N[C@H]1CCC[C@]2(C(=O)O)O[C@@H]12)c1nnon1 | 170 |

C8H10O (±0.8 kJ/mol)

| isomer | relative enthalpy (kJ/mol) |
| --- | --- |
| CC#C[C@H]1C[C@@H]1[C@@H]1CO1 | 0 |
| CC#C[C@H]1C[C@@H]1[C@H]1CO1 | 0 |
| CC#C[C@H]1C[C@H]1[C@@H]1CO1 | 5 |
| CC#C[C@H]1C[C@H]1[C@H]1CO1 | 5 |

C6H12BrN (±0.8 kJ/mol)

| isomer | relative enthalpy (kJ/mol) |
| --- | --- |
| C[C@H]1CCC[C@H](Br)N1 | 0 |
| C[C@H]1CCC[C@@H](Br)N1 | 15 |

C12H12FN (±3 kJ/mol)

| isomer | relative enthalpy (kJ/mol) |
| --- | --- |
| Cc1ccc(-c2ccc(CF)[nH]2)cc1 | 0 |
| CN(C)c1ccc2cccc(F)c2c1 | 17 |
| C=CCC[C@H](F)c1ccc(C#N)cc1 | 73 |